# Computed conformers (gas phase, atoms numbered as in the SMILES, hydrogens last, ±0.1 kcal/mol)

## CC(=O)N[C@@H]1[C@@H](C)Cc2nnoc2[C@H]1CN

conformer: shape, energy above the lowest (kcal/mol)
1: C1-C2-N4-C5 -178°; C2-N4-C5-C6 -137°; C13-C14-C15-N16 63°; C14-C15-N16-H31 90°; hydrogen bond N16-H···O3 2.21 Å, 0.00
2: C1-C2-N4-C5 -177°; C2-N4-C5-C6 60°; C13-C14-C15-N16 60°; C14-C15-N16-H31 -72°, 1.17
3: C1-C2-N4-C5 178°; C2-N4-C5-C6 -108°; C13-C14-C15-N16 -75°; C14-C15-N16-H31 -174°, 1.77
4: C1-C2-N4-C5 -176°; C2-N4-C5-C6 -126°; C13-C14-C15-N16 -176°; C14-C15-N16-H31 161°; hydrogen bond N16-H···O3 2.18 Å, 1.97
5: C1-C2-N4-C5 180°; C2-N4-C5-C6 61°; C13-C14-C15-N16 54°; C14-C15-N16-H31 -61°, 3.07

## CC(=O)N[C@H]1[C@H](C)O[C@H](C)[C@H]2C[C@@]12N(C)c1ncc(N)cn1

1: C1-C2-N4-C5 165°; C2-N4-C5-C6 104°; C12-C13-N14-C15 -138°; C13-N14-C16-N17 171°; C18-C19-N20-H43 153°; hydrogen bond N4-H···N22 2.23 Å, 0.00
2: C1-C2-N4-C5 168°; C2-N4-C5-C6 100°; C12-C13-N14-C15 -127°; C13-N14-C16-N17 -172°; C18-C19-N20-H43 -31°; hydrogen bond N4-H···N22 2.17 Å, 0.18
3: C1-C2-N4-C5 -18°; C2-N4-C5-C6 128°; C12-C13-N14-C15 -139°; C13-N14-C16-N17 152°; C18-C19-N20-H43 -147°, 2.48
4: C1-C2-N4-C5 164°; C2-N4-C5-C6 123°; C12-C13-N14-C15 -137°; C13-N14-C16-N17 -10°; C18-C19-N20-H43 -157°; hydrogen bond N4-H···N17 2.26 Å, 3.48
5: C1-C2-N4-C5 -176°; C2-N4-C5-C6 -55°; C12-C13-N14-C15 58°; C13-N14-C16-N17 -172°; C18-C19-N20-H43 -155°, 3.51

## CC(=O)N[C@H]1[C@H](C)O[C@H](C)[C@@H]2C[C@]21N(C)c1ncc(N)cn1

1: C1-C2-N4-C5 170°; C2-N4-C5-C6 68°; C12-C13-N14-C15 -147°; C13-N14-C16-N17 -7°; C18-C19-N20-H43 27°, 0.00
2: C1-C2-N4-C5 172°; C2-N4-C5-C6 63°; C12-C13-N14-C15 -147°; C13-N14-C16-N17 -5°; C18-C19-N20-H43 155°, 0.02
3: C1-C2-N4-C5 -12°; C2-N4-C5-C6 163°; C12-C13-N14-C15 -149°; C13-N14-C16-N17 174°; C18-C19-N20-H43 31°, 0.22
4: C1-C2-N4-C5 -176°; C2-N4-C5-C6 -64°; C12-C13-N14-C15 -146°; C13-N14-C16-N17 -6°; C18-C19-N20-H43 -154°, 1.53

## CC(=O)N[C@H]1[C@H](C)O[C@@H](C)[C@@H]2C[C@]21N(C)c1ncc(N)cn1

1: C1-C2-N4-C5 170°; C2-N4-C5-C6 66°; C12-C13-N14-C15 -138°; C13-N14-C16-N17 175°; C18-C19-N20-H43 -29°, 0.00
2: C1-C2-N4-C5 169°; C2-N4-C5-C6 69°; C12-C13-N14-C15 -139°; C13-N14-C16-N17 -6°; C18-C19-N20-H43 29°, 0.02
3: C1-C2-N4-C5 -12°; C2-N4-C5-C6 163°; C12-C13-N14-C15 -142°; C13-N14-C16-N17 -3°; C18-C19-N20-H43 -27°, 0.24